Acidities, computed (isolated molecules, 298.15 K, ±0.5 kcal/mol)

O=C(CF)OCBr:

ion formed: atom; deprotonation enthalpy (kcal/mol)
O=C([CH-]F)OCBr: C; 356.2

NCCC(CN)CC=O:

NCCC([CH-]C=O)CN: C; 354.5

CC(C)c1cnn[nH]1:

CC(C)c1cnn[n-]1: N; 341.8

C=CCNC(=O)COO:

C=CC[N-]C(=O)COO: N; 343.1
C=CCNC(=O)CO[O-]: O; 347.1

C#CC=CNCC=C:

C#CC=C[N-]CC=C: N; 356.8
[C-]#CC=CNCC=C: C; 373.7